# Proton affinities (calculated, isolated molecules, 298.15 K, machine-learned potential, ±0.02 eV)

## CCC(=NC)OC

ion formed,atom,proton affinity (eV)
CCC(=[NH+]C)OC,N,10.097
CCC(=NC)[OH+]C,O,8.231

## CC(C)(C)C(NCCO)C(=O)O

ion formed,atom,proton affinity (eV)
CC(C)(C)C([NH2+]CCO)C(=O)O,N,9.981
CC(C)(C)C(NCCO)C(O)=[OH+],O,9.232

## CC(=O)NC1CCC(=O)O1

ion formed,atom,proton affinity (eV)
CC(=[OH+])NC1CCC(=O)O1,O,9.078
CC(=O)NC1CCC(=[OH+])O1,O,9.040

## CS(=O)(=O)C(O)S

ion formed,atom,proton affinity (eV)
CS(=O)(=[OH+])C(O)S,O,8.280
CS(=O)(=O)C(O)[SH2+],S,7.869
CS(=O)(=O)C([OH2+])S,O,7.811

## NCC1CCN(N)C1

ion formed,atom,proton affinity (eV)
NCC1CC[NH+](N)C1,N,10.290
NCC1CCN([NH3+])C1,N,10.079
NN1CCC(C[NH3+])C1,N,10.063

## CC(C)OCCc1ccc(N(C)C)c(OC(F)(F)F)c1Cl

ion formed,atom,proton affinity (eV)
CC(C)OCCc1ccc([NH+](C)C)c(OC(F)(F)F)c1Cl,N,9.820
CC(C)[OH+]CCc1ccc(N(C)C)c(OC(F)(F)F)c1Cl,O,9.150

## CN(C)N1CCOC(C2CC2)C1

ion formed,atom,proton affinity (eV)
CN(C)[NH+]1CCOC(C2CC2)C1,N,9.854
C[NH+](C)N1CCOC(C2CC2)C1,N,9.827
CN(C)N1CC[OH+]C(C2CC2)C1,O,8.847

## CC(C)(C)ONC1C(Cl)CCCC1C(=O)O

ion formed,atom,proton affinity (eV)
CC(C)(C)O[NH2+]C1C(Cl)CCCC1C(=O)O,N,9.938
CC(C)(C)[OH+]NC1C(Cl)CCCC1C(=O)O,O,9.296

## CC(=O)CCN(C)C(=O)CCF

ion formed,atom,proton affinity (eV)
CC(=O)CCN(C)C(=[OH+])CCF,O,9.795

## CC(CN)c1ccc(Cl)cc1

ion formed,atom,proton affinity (eV)
CC(C[NH3+])c1ccc(Cl)cc1,N,9.614